Tautomers, calculated (isolated molecules, 298.15 K, from a machine-learned potential, ±0.5 kcal/mol):

tautomer A,tautomer B,ΔH (A to B) (kcal/mol),ΔG (A to B) (kcal/mol)
CC(=O)OC(N)C(=O)NCCN,C=C(O)OC(N)C(=O)NCCN,27.9,27.9
CC(=O)OC(N)C(=O)NCCN,CC(=O)OC(N)=C(O)NCCN,30.2,29.4
CC(=O)OC(N)C(=O)NCCN,CC(=O)OC(=N)C(O)NCCN,24.9,23.8
CC(=O)OC(N)C(=O)NCCN,C=C(O)OC(N)=C(O)NCCN,50.7,51.6